Calculated conformers (isolated molecules, atoms numbered as in the SMILES, hydrogens last, machine-learned potential, ±0.1 kcal/mol):

CC(C)[C@H](O)C[C@H]1CC[C@@H](C)[C@H](CCc2ccccc2)C1

conformer	shape	energy above the lowest (kcal/mol)
1	C1-C2-C4-O5 -47°; C2-C4-O5-H30 63°; C2-C4-C6-C7 -151°; C4-C6-C7-C8 179°; C10-C12-C13-C14 -59°; C6 on C7 axial; C11 on C10 equatorial; C13 on C12 equatorial	0.00
2	C1-C2-C4-O5 -170°; C2-C4-O5-H30 -179°; C2-C4-C6-C7 179°; C4-C6-C7-C8 56°; C10-C12-C13-C14 -50°; C6 on C7 axial; C11 on C10 equatorial; C13 on C12 equatorial	0.44
3	C1-C2-C4-O5 -53°; C2-C4-O5-H30 -77°; C2-C4-C6-C7 47°; C4-C6-C7-C8 60°; C10-C12-C13-C14 178°; C6 on C7 equatorial; C11 on C10 axial; C13 on C12 axial	1.00
4	C1-C2-C4-O5 -51°; C2-C4-O5-H30 -73°; C2-C4-C6-C7 -166°; C4-C6-C7-C8 166°; C10-C12-C13-C14 64°; C6 on C7 equatorial; C11 on C10 axial; C13 on C12 axial	1.35
5	C1-C2-C4-O5 -56°; C2-C4-O5-H30 -67°; C2-C4-C6-C7 178°; C4-C6-C7-C8 -82°; C10-C12-C13-C14 177°; C6 on C7 equatorial; C11 on C10 axial; C13 on C12 axial	1.61

CC(C)[C@H](O)C[C@H]1CC[C@@H](C)[C@@H](CCc2ccccc2)C1

conformer	shape	energy above the lowest (kcal/mol)
1	C1-C2-C4-O5 -58°; C2-C4-O5-H30 -179°; C2-C4-C6-C7 175°; C4-C6-C7-C8 59°; C10-C12-C13-C14 -57°; C6 on C7 equatorial; C11 on C10 axial; C13 on C12 equatorial	0.00
2	C1-C2-C4-O5 61°; C2-C4-O5-H30 -72°; C2-C4-C6-C7 -174°; C4-C6-C7-C8 64°; C10-C12-C13-C14 -165°; C6 on C7 equatorial; C11 on C10 axial; C13 on C12 equatorial	0.70
3	C1-C2-C4-O5 -55°; C2-C4-O5-H30 -66°; C2-C4-C6-C7 176°; C4-C6-C7-C8 61°; C10-C12-C13-C14 -163°; C6 on C7 equatorial; C11 on C10 axial; C13 on C12 equatorial	0.97
4	C1-C2-C4-O5 -60°; C2-C4-O5-H30 -73°; C2-C4-C6-C7 -156°; C4-C6-C7-C8 172°; C10-C12-C13-C14 -167°; C6 on C7 equatorial; C11 on C10 axial; C13 on C12 equatorial	1.85
5	C1-C2-C4-O5 -61°; C2-C4-O5-H30 65°; C2-C4-C6-C7 -54°; C4-C6-C7-C8 179°; C10-C12-C13-C14 -157°; C6 on C7 equatorial; C11 on C10 axial; C13 on C12 equatorial	1.86

N#CC[C@H](CN)c1ccc(N)cc1

conformer	shape	energy above the lowest (kcal/mol)
1	C2-C3-C4-C5 -65°; C3-C4-C5-N6 -62°; C4-C5-N6-H19 166°; C3-C4-C7-C8 40°; C9-C10-N11-H23 -27°	0.00
2	C2-C3-C4-C5 60°; C3-C4-C5-N6 60°; C4-C5-N6-H19 77°; C3-C4-C7-C8 -102°; C9-C10-N11-H23 -27°	0.51
3	C2-C3-C4-C5 59°; C3-C4-C5-N6 171°; C4-C5-N6-H19 180°; C3-C4-C7-C8 74°; C9-C10-N11-H23 -156°	0.71
4	C2-C3-C4-C5 -62°; C3-C4-C5-N6 178°; C4-C5-N6-H19 -66°; C3-C4-C7-C8 -113°; C9-C10-N11-H23 -26°	0.83
5	C2-C3-C4-C5 -175°; C3-C4-C5-N6 175°; C4-C5-N6-H19 63°; C3-C4-C7-C8 -118°; C9-C10-N11-H23 27°	0.94

CCc1c(C#N)ccc(NCC(F)F)c1[N+](=O)[O-]

conformer	shape	energy above the lowest (kcal/mol)
1	C1-C2-C3-C4 -80°; C8-C9-N10-C11 -7°; C9-N10-C11-C12 175°; N10-C11-C12-F13 178°; C9-C15-N16-O17 -48°; hydrogen bond N10-H···O17 1.99 Å	0.00
2	C1-C2-C3-C4 80°; C8-C9-N10-C11 -1°; C9-N10-C11-C12 89°; N10-C11-C12-F13 57°; C9-C15-N16-O17 45°; hydrogen bond N10-H···O17 1.95 Å	0.74
3	C1-C2-C3-C4 90°; C8-C9-N10-C11 -7°; C9-N10-C11-C12 174°; N10-C11-C12-F13 178°; C9-C15-N16-O17 125°; hydrogen bond N10-H···O18 2.04 Å	0.95
4	C1-C2-C3-C4 -81°; C8-C9-N10-C11 -7°; C9-N10-C11-C12 94°; N10-C11-C12-F13 58°; C9-C15-N16-O17 -44°; hydrogen bond N10-H···O17 1.93 Å	1.12
5	C1-C2-C3-C4 -107°; C8-C9-N10-C11 5°; C9-N10-C11-C12 -175°; N10-C11-C12-F13 64°; C9-C15-N16-O17 49°; hydrogen bond N10-H···O17 2.01 Å	1.91